Computed enthalpies of homolysis (isolated molecules, 298.15 K, ±1.9 kJ/mol)

**CC=C=COC(C)=O**

bond: radicals formed | enthalpy of homolysis (kJ/mol)
- C-C: [CH3] + [CH]=C=COC(C)=O | 327
- C-O: [CH]=C=CC + CC([O])=O | 313
- C-O: CC=C=C[O] + C[C]=O | 315
- C-C: CC=C=CO[C]=O + [CH3] | 396
- C-H: [CH2]C=C=COC(C)=O + [H] | 371
- C-H: C[C]=C=COC(C)=O + [H] | 357
- C-H: CC=C=[C]OC(C)=O + [H] | 417
- C-H: [CH2]C(=O)OC=C=CC + [H] | 411

**SC1CCC(Br)CC1**

- C-S: [SH] + BrC1CC[CH]CC1 | 313
- C-Br: SC1CC[CH]CC1 + [Br] | 301
- S-H: [S]C1CCC(Br)CC1 + [H] | 368
- C-H: S[C]1CCC(Br)CC1 + [H] | 390
- C-H: SC1[CH]CC(Br)CC1 + [H] | 414
- C-H: SC1C[CH]C(Br)CC1 + [H] | 402
- C-H: SC1CC[C](Br)CC1 + [H] | 409

**N#Cc1coc(Br)n1**

- C-C: [C]#N + Brc1n[c]co1 | 571
- C-Br: N#Cc1co[c]n1 + [Br] | 353
- C-H: N#Cc1[c]oc(Br)n1 + [H] | 515